**Acidities (computed, isolated molecules, 298.15 K, ±0.02 eV)**

**Oc1nnco1**

{"ion_formed": "[O-]c1nnco1", "atom": "O", "deprotonation_enthalpy_ev": 14.136}

**Oc1nc(Br)n[nH]1**

{"ion_formed": "[O-]c1nc(Br)n[nH]1", "atom": "O", "deprotonation_enthalpy_ev": 14.129}
{"ion_formed": "Oc1nc(Br)n[n-]1", "atom": "N", "deprotonation_enthalpy_ev": 14.439}

**C=CC(S(C)=O)S(C)=O**

{"ion_formed": "C=C[C-](S(C)=O)S(C)=O", "atom": "C", "deprotonation_enthalpy_ev": 14.921}
{"ion_formed": "C=CC(S([CH2-])=O)S(C)=O", "atom": "C", "deprotonation_enthalpy_ev": 15.697}

**Oc1ccnc(O)c1**

{"ion_formed": "[O-]c1ccnc(O)c1", "atom": "O", "deprotonation_enthalpy_ev": 14.683}
{"ion_formed": "[O-]c1cc(O)ccn1", "atom": "O", "deprotonation_enthalpy_ev": 15.044}

**C#CC(C)CCC(C)=O**

{"ion_formed": "C#CC(C)C[CH-]C(C)=O", "atom": "C", "deprotonation_enthalpy_ev": 15.705}
{"ion_formed": "C#CC(C)CCC([CH2-])=O", "atom": "C", "deprotonation_enthalpy_ev": 15.835}
{"ion_formed": "[C-]#CC(C)CCC(C)=O", "atom": "C", "deprotonation_enthalpy_ev": 16.182}

**C#CCOC(=O)CF**

{"ion_formed": "C#CCOC(=O)[CH-]F", "atom": "C", "deprotonation_enthalpy_ev": 15.818}
{"ion_formed": "[C-]#CCOC(=O)CF", "atom": "C", "deprotonation_enthalpy_ev": 15.900}